Computed enthalpies of homolysis (gas phase, 298.15 K, ±1.9 kJ/mol)

**N#CC1CCCCC1S**

{"bond": "C-S", "radicals_formed": "N#CC1[CH]CCCC1 + [SH]", "enthalpy_of_homolysis_kj_per_mol": 316.2}
{"bond": "S-H", "radicals_formed": "N#CC1CCCCC1[S] + [H]", "enthalpy_of_homolysis_kj_per_mol": 369.0}
{"bond": "C-H", "radicals_formed": "N#C[C]1CCCCC1S + [H]", "enthalpy_of_homolysis_kj_per_mol": 379.8}
{"bond": "C-H", "radicals_formed": "N#CC1CCCC[C]1S + [H]", "enthalpy_of_homolysis_kj_per_mol": 392.8}
{"bond": "C-H", "radicals_formed": "N#CC1CC[CH]CC1S + [H]", "enthalpy_of_homolysis_kj_per_mol": 416.0}
{"bond": "C-H", "radicals_formed": "N#CC1C[CH]CCC1S + [H]", "enthalpy_of_homolysis_kj_per_mol": 416.1}
{"bond": "C-H", "radicals_formed": "N#CC1CCC[CH]C1S + [H]", "enthalpy_of_homolysis_kj_per_mol": 416.6}
{"bond": "C-H", "radicals_formed": "N#CC1[CH]CCCC1S + [H]", "enthalpy_of_homolysis_kj_per_mol": 419.0}
{"bond": "C-C", "radicals_formed": "[C]#N + SC1[CH]CCCC1", "enthalpy_of_homolysis_kj_per_mol": 500.2}

**[SiH3]CC1CO1**

{"bond": "C-Si", "radicals_formed": "[SiH3] + [CH2]C1CO1", "enthalpy_of_homolysis_kj_per_mol": 351.3}
{"bond": "Si-H", "radicals_formed": "[SiH2]CC1CO1 + [H]", "enthalpy_of_homolysis_kj_per_mol": 386.9}
{"bond": "C-C", "radicals_formed": "[CH2][SiH3] + [CH]1CO1", "enthalpy_of_homolysis_kj_per_mol": 391.9}
{"bond": "C-H", "radicals_formed": "[SiH3][CH]C1CO1 + [H]", "enthalpy_of_homolysis_kj_per_mol": 399.3}
{"bond": "C-H", "radicals_formed": "[SiH3]C[C]1CO1 + [H]", "enthalpy_of_homolysis_kj_per_mol": 425.3}
{"bond": "C-H", "radicals_formed": "[SiH3]CC1[CH]O1 + [H]", "enthalpy_of_homolysis_kj_per_mol": 433.0}

**CC=CC(=O)CSC**

{"bond": "C-S", "radicals_formed": "[CH2]C(=O)C=CC + C[S]", "enthalpy_of_homolysis_kj_per_mol": 282.3}
{"bond": "C-S", "radicals_formed": "CC=CC(=O)C[S] + [CH3]", "enthalpy_of_homolysis_kj_per_mol": 314.5}
{"bond": "C-C", "radicals_formed": "CC=C[C]=O + [CH2]SC", "enthalpy_of_homolysis_kj_per_mol": 317.0}
{"bond": "C-H", "radicals_formed": "CC=CC(=O)[CH]SC + [H]", "enthalpy_of_homolysis_kj_per_mol": 351.0}
{"bond": "C-H", "radicals_formed": "[CH2]C=CC(=O)CSC + [H]", "enthalpy_of_homolysis_kj_per_mol": 353.8}
{"bond": "C-H", "radicals_formed": "[CH2]SCC(=O)C=CC + [H]", "enthalpy_of_homolysis_kj_per_mol": 395.6}
{"bond": "C-C", "radicals_formed": "[CH]=CC + CSC[C]=O", "enthalpy_of_homolysis_kj_per_mol": 409.0}
{"bond": "C-C", "radicals_formed": "[CH3] + [CH]=CC(=O)CSC", "enthalpy_of_homolysis_kj_per_mol": 429.2}
{"bond": "C-H", "radicals_formed": "C[C]=CC(=O)CSC + [H]", "enthalpy_of_homolysis_kj_per_mol": 451.9}
{"bond": "C-H", "radicals_formed": "CC=[C]C(=O)CSC + [H]", "enthalpy_of_homolysis_kj_per_mol": 459.6}

**COCC=NC(C)=O**

{"bond": "C-C", "radicals_formed": "COCC=N[C]=O + [CH3]", "enthalpy_of_homolysis_kj_per_mol": 298.6}
{"bond": "C-O", "radicals_formed": "C[O] + [CH2]C=NC(C)=O", "enthalpy_of_homolysis_kj_per_mol": 302.0}
{"bond": "C-N", "radicals_formed": "COCC=[N] + C[C]=O", "enthalpy_of_homolysis_kj_per_mol": 317.1}
{"bond": "C-H", "radicals_formed": "CO[CH]C=NC(C)=O + [H]", "enthalpy_of_homolysis_kj_per_mol": 338.2}
{"bond": "C-O", "radicals_formed": "[CH3] + CC(=O)N=CC[O]", "enthalpy_of_homolysis_kj_per_mol": 351.8}
{"bond": "C-C", "radicals_formed": "[CH2]OC + [CH]=NC(C)=O", "enthalpy_of_homolysis_kj_per_mol": 362.9}
{"bond": "C-H", "radicals_formed": "[CH2]OCC=NC(C)=O + [H]", "enthalpy_of_homolysis_kj_per_mol": 405.2}
{"bond": "C-H", "radicals_formed": "[CH2]C(=O)N=CCOC + [H]", "enthalpy_of_homolysis_kj_per_mol": 405.6}
{"bond": "C-H", "radicals_formed": "COC[C]=NC(C)=O + [H]", "enthalpy_of_homolysis_kj_per_mol": 411.2}